# Reaction energies, calculated (gas phase, 298.15 K, machine-learned potential, ±3 kJ/mol)

reaction: type | reaction enthalpy (kJ/mol)
- CSCNC1CCCO1 + OO = CS(=O)CNC1CCCO1 + O: oxidation of the sulfur atom with hydrogen peroxide | -219.1
- OCC(Cc1ccns1)Cc1cnccc1Cl + ClCl = OCC(Cc1cc(Cl)ns1)Cc1cnccc1Cl + Cl: chlorination of the aromatic ring | -122.1
- O=S(=O)(C1CCCCO1)C1CCCCO1 + ClCl = O=S(=O)(C1CCCCO1)C1CCCC(Cl)O1 + Cl: chlorination of a saturated carbon | -116.2
- CSc1csc(C)n1 + O[N+](=O)[O-] = CSc1nc(C)sc1[N+](=O)[O-] + O: nitration of the aromatic ring with nitric acid | -111.5
- N#CC#Cc1c[nH]cn1 + ClCl = N#CC#Cc1nc[nH]c1Cl + Cl: chlorination of the aromatic ring | -104.5
- CC#CC=CC[SiH3] + Br = CC#CC(Br)CC[SiH3]: addition of hydrogen bromide to the C=C bond | -44.3